Molecules relaxed and distorted: calculated positions (Å); atoms in the order of the SMILES, hydrogens last

N/C=C/C=C/C=C/[N+](=O)[O-]:

Relaxed:
N1: at (0.851, -4.196, -0.485)
C2: at (0.882, -2.917, 0.013)
C3: at (0.131, -1.884, -0.423)
C4: at (0.293, -0.560, 0.105)
C5: at (-0.419, 0.522, -0.285)
C6: at (-0.202, 1.819, 0.290)
C7: at (-0.886, 2.913, -0.070)
N8: at (-0.615, 4.189, 0.552)
O9: at (0.253, 4.265, 1.413)
O10: at (-1.294, 5.133, 0.159)
H11: at (1.179, -4.928, 0.117)
H12: at (0.055, -4.452, -1.043)
H13: at (1.623, -2.754, 0.785)
H14: at (-0.611, -2.043, -1.197)
H15: at (1.047, -0.428, 0.876)
H16: at (-1.177, 0.420, -1.053)
H17: at (0.554, 1.929, 1.058)
H18: at (-1.663, 2.973, -0.811)

4.934 eV higher:
N1: at (0.846, -4.327, -0.473)
C2: at (0.900, -3.003, -0.017)
C3: at (0.130, -1.792, -0.347)
C4: at (0.127, -0.553, 0.079)
C5: at (-0.405, 0.580, -0.220)
C6: at (-0.181, 1.927, 0.337)
C7: at (-0.763, 2.843, -0.201)
N8: at (-0.623, 4.206, 0.499)
O9: at (0.379, 4.166, 1.378)
O10: at (-1.140, 5.213, 0.229)
H11: at (1.188, -4.975, 0.171)
H12: at (0.091, -4.490, -1.037)
H13: at (1.569, -2.736, 0.819)
H14: at (-0.652, -2.033, -1.244)
H15: at (1.167, -0.466, 0.894)
H16: at (-1.209, 0.252, -1.104)
H17: at (0.491, 1.806, 1.031)
H18: at (-1.552, 3.128, -0.774)

C#CCC=C=CC:

Relaxed:
C1: at (-1.645, 1.563, 2.840)
C2: at (-1.536, 0.636, 2.079)
C3: at (-1.404, -0.472, 1.131)
C4: at (-1.099, 0.013, -0.266)
C5: at (-0.057, -0.383, -0.952)
C6: at (0.993, -0.778, -1.624)
C7: at (2.326, -0.086, -1.591)
H8: at (-1.741, 2.379, 3.511)
H9: at (-0.617, -1.149, 1.463)
H10: at (-2.337, -1.040, 1.125)
H11: at (-1.791, 0.723, -0.702)
H12: at (0.901, -1.661, -2.249)
H13: at (3.103, -0.767, -1.247)
H14: at (2.606, 0.254, -2.589)
H15: at (2.299, 0.774, -0.927)

5.760 eV higher:
C1: at (-1.644, 1.514, 2.827)
C2: at (-1.557, 0.710, 1.969)
C3: at (-1.450, -0.491, 1.003)
C4: at (-0.994, 0.011, -0.281)
C5: at (-0.056, -0.257, -0.859)
C6: at (1.004, -0.925, -1.644)
C7: at (2.219, -0.004, -1.465)
H8: at (-1.621, 2.459, 3.511)
H9: at (-0.552, -1.128, 1.448)
H10: at (-2.473, -1.010, 1.258)
H11: at (-1.784, 0.640, -0.704)
H12: at (0.966, -1.616, -2.274)
H13: at (3.121, -0.720, -1.241)
H14: at (2.706, 0.219, -2.598)
H15: at (2.342, 0.728, -0.993)

CC/C=C/C=N\c1cccs1:

Relaxed:
C1: at (-0.920, 2.972, -2.127)
C2: at (0.123, 2.626, -1.066)
C3: at (0.754, 1.297, -1.323)
C4: at (0.718, 0.256, -0.480)
C5: at (1.374, -1.000, -0.814)
N6: at (1.381, -2.103, -0.158)
C7: at (0.600, -2.246, 0.988)
C8: at (-0.729, -1.985, 1.204)
C9: at (-1.161, -2.394, 2.496)
C10: at (-0.158, -2.957, 3.232)
S11: at (1.312, -3.026, 2.354)
H12: at (-1.724, 2.237, -2.130)
H13: at (-0.473, 2.983, -3.121)
H14: at (-1.354, 3.952, -1.942)
H15: at (-0.331, 2.627, -0.074)
H16: at (0.899, 3.395, -1.064)
H17: at (1.255, 1.173, -2.279)
H18: at (0.220, 0.342, 0.479)
H19: at (1.964, -0.995, -1.728)
H20: at (-1.371, -1.550, 0.454)
H21: at (-2.169, -2.274, 2.859)
H22: at (-0.204, -3.329, 4.241)

2.125 eV higher:
C1: at (-0.832, 3.011, -2.140)
C2: at (0.116, 2.652, -1.056)
C3: at (0.713, 1.368, -1.281)
C4: at (0.762, 0.212, -0.441)
C5: at (1.408, -0.990, -0.833)
N6: at (1.344, -2.075, -0.198)
C7: at (0.547, -2.289, 0.950)
C8: at (-0.728, -1.934, 1.199)
C9: at (-1.217, -2.434, 2.495)
C10: at (-0.104, -2.926, 3.279)
S11: at (1.322, -3.077, 2.342)
H12: at (-1.745, 2.205, -2.167)
H13: at (-0.503, 3.034, -3.054)
H14: at (-1.393, 3.916, -1.956)
H15: at (-0.314, 2.733, -0.115)
H16: at (0.893, 3.464, -1.077)
H17: at (1.246, 1.139, -2.277)
H18: at (0.227, 0.398, 0.486)
H19: at (2.018, -0.982, -1.812)
H20: at (-1.379, -1.606, 0.453)
H21: at (-2.133, -2.273, 2.836)
H22: at (-0.255, -3.258, 4.168)